**Calculated enthalpies of homolysis (gas phase, 298.15 K, some bonds left out, ±2 kJ/mol)**

**NN1CCN(S)CC1**

| bond | radicals formed | enthalpy of homolysis (kJ/mol) |
| --- | --- | --- |
| C-H | NN1C[CH]N(S)CC1 + [H] | 397 |
| C-H | NN1[CH]CN(S)CC1 + [H] | 393 |
| N-H | [NH]N1CCN(S)CC1 + [H] | 351 |
| S-H | NN1CCN([S])CC1 + [H] | 296 |
| N-N | [NH2] + SN1CC[N]CC1 | 270 |
| N-S | NN1CC[N]CC1 + [SH] | 265 |

**NN1CCN([N+](=O)[O-])CC1**

| bond | radicals formed | enthalpy of homolysis (kJ/mol) |
| --- | --- | --- |
| C-H | NN1C[CH]N([N+](=O)[O-])CC1 + [H] | 394 |
| C-H | NN1[CH]CN([N+](=O)[O-])CC1 + [H] | 393 |
| N-H | [NH]N1CCN([N+](=O)[O-])CC1 + [H] | 347 |
| N-N | [NH2] + O=[N+]([O-])N1CC[N]CC1 | 269 |
| N-N | NN1CC[N]CC1 + O=[N+][O-] | 203 |

**NN1CCNCC1**

| bond | radicals formed | enthalpy of homolysis (kJ/mol) |
| --- | --- | --- |
| N-H | NN1CC[N]CC1 + [H] | 400 |
| C-H | NN1[CH]CNCC1 + [H] | 392 |
| C-H | NN1C[CH]NCC1 + [H] | 388 |
| N-H | [NH]N1CCNCC1 + [H] | 341 |
| N-N | [NH2] + C1CNCC[N]1 | 266 |

**O=C(O)N1CCN(Br)CC1**

| bond | radicals formed | enthalpy of homolysis (kJ/mol) |
| --- | --- | --- |
| O-H | [O]C(=O)N1CCN(Br)CC1 + [H] | 454 |
| C-O | O=[C]N1CCN(Br)CC1 + [OH] | 453 |
| C-N | O=[C]O + BrN1CC[N]CC1 | 407 |
| C-H | O=C(O)N1[CH]CN(Br)CC1 + [H] | 398 |
| Br-N | O=C(O)N1CC[N]CC1 + [Br] | 202 |